## Geometry (computed, isolated molecules, Å, at the energy minimum)

15
C4H6F3NS
F -2.373 0.885 -0.648
C -0.818 -1.476 -0.630
F -1.231 1.778 0.945
H 3.506 0.682 -0.014
H -0.347 -0.732 1.396
H -1.601 -1.444 -1.372
N 0.137 -0.367 -0.709
C -1.786 0.637 0.521
H 2.264 1.383 -1.077
C 2.436 0.800 -0.177
H 1.994 1.295 0.685
F -2.746 0.315 1.398
S 1.767 -0.846 -0.381
C -0.769 -0.457 0.438
H -0.433 -2.455 -0.375
SMILES: CS[N@@]1C[C@@H]1C(F)(F)F

31
C9H20N2
H 0.839 2.256 -0.624
C 0.177 2.021 0.216
C 0.221 -1.835 -0.184
H 2.078 0.854 1.863
H 1.486 2.972 1.682
H -0.838 2.160 -0.154
H -0.284 0.320 1.439
H 2.470 0.542 0.181
C 0.444 2.982 1.368
H 1.848 -3.063 0.554
H -3.376 -0.055 -0.618
H -0.433 -2.102 0.651
C -0.021 -0.376 -0.581
H -1.616 -1.761 -2.420
H 0.199 4.004 1.082
N -1.358 -0.088 -1.106
C -1.571 -0.661 -2.420
H -2.566 -1.535 -0.090
H -0.770 -0.350 -3.089
H -2.515 -0.293 -2.822
H 1.592 -1.398 2.167
C 1.804 0.249 1.000
H -0.167 2.726 2.235
H 0.666 -0.140 -1.403
H 2.329 -1.841 -0.611
C -2.444 -0.449 -0.214
H -2.291 -0.007 0.768
H -0.019 -2.505 -1.013
C 0.359 0.550 0.580
C 1.672 -2.033 0.242
N 2.085 -1.144 1.319
SMILES: CC[C@@H]1CNCC[C@H]1N(C)C

16
C6H4F3NOS
C -1.028 -1.907 0.222
C -1.395 0.124 -1.158
C 1.457 0.962 0.345
C 1.087 -1.273 1.281
H 2.002 -1.239 1.848
F -1.909 1.255 -0.622
H -1.908 -2.428 -0.112
C 0.625 -0.279 0.460
S 0.055 -2.624 1.322
F -2.429 -0.571 -1.631
F -0.653 0.503 -2.201
C -0.613 -0.661 -0.158
H -0.162 2.177 -0.112
N 0.834 2.101 -0.036
H 1.392 2.935 -0.056
O 2.645 0.924 0.608
SMILES: NC(=O)c1cscc1C(F)(F)F

23
C9H11F3
H -1.253 0.829 -0.077
F 0.733 2.043 -1.211
H 1.822 1.053 0.771
C 1.240 0.262 1.245
H -0.940 -3.146 -0.896
C -0.603 0.168 -0.653
C 0.005 1.040 -1.726
H 0.710 2.895 1.848
H -2.253 -1.206 -0.660
H -0.483 2.566 3.222
C 0.347 0.869 2.289
C 0.538 -1.795 -0.065
H 1.941 -0.430 1.714
C -0.410 -2.227 -1.146
C -1.365 -1.025 -1.262
H -1.691 -0.833 -2.282
H 1.237 -2.466 0.415
C 0.181 2.179 2.463
C 0.450 -0.492 0.216
H 0.128 -2.409 -2.079
H -0.205 0.172 2.912
F -0.941 1.603 -2.491
F 0.811 0.352 -2.546
SMILES: C=CCC1=CCC[C@@H]1C(F)(F)F

23
C8H11NO2S
H -1.606 -1.623 0.451
H -1.924 1.044 -1.908
O 0.062 0.895 -1.812
H -1.631 2.776 1.232
H 3.096 -2.808 -1.472
N -1.380 1.074 0.076
H -1.359 -0.506 -1.271
O -1.094 0.861 2.317
C 2.458 -2.240 -0.817
C 0.522 -1.379 0.466
C -0.839 -1.137 1.054
H 3.780 -0.757 0.022
C -1.524 2.517 0.185
H -0.651 3.018 -0.230
H 0.732 0.394 -1.334
H -2.410 2.833 -0.366
C 2.786 -1.174 -0.031
H 1.715 0.160 1.387
C -1.191 0.568 -1.260
C -1.117 0.354 1.208
H -0.898 -1.547 2.060
S 0.801 -2.644 -0.662
C 1.674 -0.678 0.706
SMILES: CN(CO)C(=O)Cc1cccs1

42
C13H19N3O4S3
C 0.663 -0.421 0.502
O -1.819 2.477 1.465
H 0.221 3.189 -1.746
H 0.806 2.269 2.383
H 3.545 -3.893 -0.450
H 0.149 1.233 -3.020
H -0.007 -1.791 -0.998
H 3.529 -0.338 0.265
C -0.363 -2.321 1.584
H -1.416 -0.296 0.099
H -0.816 -0.159 -2.552
C 0.273 2.601 -0.829
S -1.224 1.213 1.800
H 3.475 0.799 1.629
H 2.069 0.317 -1.689
H 1.462 -0.886 -2.820
C -0.547 1.320 -1.000
O 0.529 -1.213 1.652
C 2.803 -3.138 -0.529
H 2.859 -0.859 1.825
H -0.424 -2.707 2.596
N -3.928 -1.513 -1.746
C -0.036 0.521 -2.215
H 0.631 0.656 3.154
S -4.860 0.725 -2.097
H 0.025 -3.098 0.925
C 0.924 -1.262 -0.773
N -5.024 -0.954 -2.060
S -2.218 1.974 -1.456
O 1.686 0.493 0.762
C -3.211 0.578 -1.666
C 1.967 -2.273 -0.608
O -2.028 0.208 2.434
H -0.356 2.042 3.726
C 2.961 -0.024 1.138
H -1.362 -2.017 1.273
C 1.209 -0.307 -1.933
H 1.310 2.340 -0.638
H -0.101 3.206 -0.006
C 0.132 1.574 2.872
N -2.873 -0.688 -1.513
C -0.613 0.424 0.261
SMILES: C#C[C@@H]1CC[C@@](C)(Sc2nnns2)[C@H](S(C)(=O)=O)C1(OC)OC